## Geometry (computed, gas phase, Å, at the energy minimum)

56
C23H32O
C 1.73 -0.48 0.28
C -4.10 1.92 1.31
C -4.26 0.48 1.74
C 2.27 0.51 -3.05
H 0.60 -3.06 0.39
C 1.00 2.41 -2.23
C 2.01 1.48 -2.08
H -0.55 -1.20 2.49
C -2.92 -0.25 1.76
H 0.45 0.75 1.50
C -3.09 -1.74 2.05
C 0.65 -2.51 1.34
H 3.96 1.79 -1.15
C 2.92 0.50 0.22
H 1.97 -1.13 2.32
H -0.68 -1.22 -0.52
H -4.93 -0.02 1.04
H 1.64 -0.98 -0.69
C -2.19 -0.03 0.43
H 3.38 -1.08 -1.97
H -2.79 -0.53 -0.34
H -4.00 -2.09 1.56
C -0.64 -1.73 1.54
H 2.67 1.36 0.86
H 5.03 0.68 0.66
H -5.06 2.42 1.22
H -0.15 1.28 -5.23
C 0.23 2.31 -3.39
H 1.72 -0.34 -4.97
C 0.48 1.32 -4.35
O -3.48 2.00 0.04
C 3.47 -0.05 -2.31
C 0.41 0.27 0.51
C -0.78 -0.68 0.43
H 0.79 3.18 -1.50
H -1.75 1.61 -0.92
H 2.77 -2.17 1.15
C 1.53 0.40 -4.21
H -3.26 -1.87 3.12
H -0.58 3.00 -3.55
H 0.76 -3.26 2.13
C -1.89 -2.59 1.59
H -3.49 2.47 2.05
H 4.55 -0.93 0.14
H -4.73 0.43 2.73
C 4.24 -0.07 0.73
C 3.17 1.04 -1.20
C 1.87 -1.59 1.33
H -1.75 -3.44 2.26
H -1.57 2.00 0.80
H 4.43 0.08 -2.81
H 4.17 -0.39 1.77
H 0.33 1.07 -0.22
H -2.31 0.20 2.55
H -2.07 -3.00 0.60
C -2.18 1.45 0.07
SMILES: C[C@H]([C@H]1CC[C@@H]2CC[C@@H]3CCOC[C@H]3[C@H]2C1)[C@H]1Cc2ccccc21

49
C17H26N4O2
C 0.69 0.90 -0.71
C 0.01 1.33 -3.05
C 1.09 -0.62 1.98
H -2.43 1.10 -0.54
H 1.01 -2.52 -0.18
C 0.36 -1.64 -0.23
C 1.08 -0.55 -1.02
H -0.07 3.57 -1.54
H 0.92 -0.74 -2.08
C -1.88 -0.22 -2.26
H -3.57 -1.00 0.30
H -0.32 -4.30 2.90
C -0.71 -2.46 1.86
H 2.94 3.23 -1.17
H 1.13 3.52 -2.83
H -3.48 -2.86 -1.43
N -2.27 -1.51 -2.55
H 1.93 1.28 2.51
C -0.05 -1.24 1.18
C -1.05 0.52 -3.21
C 1.61 2.96 0.51
H 2.62 1.12 0.18
C -2.43 0.17 -1.06
H -0.85 -0.50 1.09
H -1.40 -2.90 1.14
C -3.01 -1.90 -1.54
H 2.04 -1.12 1.73
H 0.24 1.33 2.06
H 0.37 1.82 -3.95
H 0.90 -3.05 3.17
C 1.95 3.57 -0.84
H -0.53 -1.95 -0.78
C 0.23 -3.49 2.43
H -0.34 0.94 -0.34
C 1.60 1.44 0.42
H 0.93 -0.80 3.05
N -1.63 -1.92 2.93
H -1.34 0.37 -4.24
O -1.24 -1.90 4.08
C 0.90 3.14 -1.84
H 0.82 -3.91 1.62
H 0.63 3.32 0.82
O -2.71 -1.48 2.56
N 0.80 1.68 -1.94
C 1.20 0.89 1.79
H 2.32 3.27 1.27
N -3.14 -0.92 -0.61
H 2.16 -0.63 -0.86
H 1.97 4.66 -0.79
SMILES: C[C@H]([C@H]1CC[C@@H]2CCCN(/C=C\c3c[nH]cn3)[C@H]2CC1)[N+](=O)[O-]

49
C17H26N4O2
H 2.11 0.78 -0.79
H 1.12 1.47 -4.20
C 0.96 -0.78 0.12
C -0.31 -1.09 -2.91
H -1.38 -1.29 3.57
H -0.78 -3.71 3.15
C -0.83 -1.59 2.67
H -1.51 1.32 0.90
H 1.85 2.96 -1.49
N -0.80 1.00 -3.39
H -0.67 -4.47 0.78
N 0.81 -0.52 -3.50
H 1.99 4.58 -0.79
H -1.02 -0.61 -0.60
C -1.11 0.79 1.76
H 1.49 -1.04 1.05
H 0.17 2.19 2.74
C -0.31 -2.50 -2.51
C -0.53 -1.15 0.21
O -0.64 3.18 -1.01
C -0.40 -3.45 1.06
H -0.46 -4.16 -1.30
H 2.25 1.59 1.38
H -2.33 -0.22 -2.50
C -1.24 -0.72 1.49
H -1.24 1.90 -3.41
H -1.78 1.02 2.59
C -1.32 -0.16 -2.86
H 0.77 0.56 2.76
C -0.51 -3.08 -1.30
H 3.09 3.30 -0.27
H -0.10 -3.19 -3.31
C -1.11 -3.05 2.34
C 2.06 3.52 -0.58
C 1.18 0.69 -0.23
H -2.19 -3.20 2.21
N -0.77 -2.57 -0.04
H 0.69 -3.43 1.23
H 1.40 -1.39 -0.67
C 1.13 3.12 0.54
C 0.48 0.73 -3.76
N -0.29 3.44 0.13
H 0.23 -1.48 2.90
C 1.24 1.64 0.96
H 0.39 0.99 -0.92
C 0.28 1.30 2.12
O -1.02 3.92 0.99
H 1.28 3.74 1.41
H -2.30 -0.91 1.32
SMILES: C[C@H]([C@H]1CC[C@@H]2CCCN(/C=C\c3c[nH]cn3)[C@@H]2CC1)[N+](=O)[O-]

52
C18H31NO2
H 0.17 -1.00 3.03
H -2.10 2.22 0.39
H 0.75 -4.08 2.20
C -0.46 -1.97 1.18
C -1.26 0.32 0.73
C -1.86 1.36 -0.24
H 0.24 3.65 -1.77
C 1.80 -0.54 -2.62
H 4.07 1.84 -0.67
H -3.82 0.47 -0.02
H -1.67 2.44 -2.02
C -1.31 -1.13 0.25
C 3.92 0.04 -1.83
N -2.01 0.40 2.00
H -3.03 0.06 -1.55
H -2.33 -1.49 0.28
H -3.71 1.66 -1.31
C 3.35 1.03 -0.83
H 3.21 0.53 0.13
H -0.48 3.67 -0.17
C -0.96 1.93 -1.36
H -2.79 -1.48 2.52
H 0.00 1.40 -3.20
C 2.02 1.57 -1.33
H -0.03 -3.03 4.22
H -0.96 -1.23 -0.77
H 0.92 -0.15 -0.74
H -1.67 1.18 2.54
C -0.34 -3.95 2.26
C -0.71 -2.97 3.37
O 3.02 -1.02 -2.08
H 4.84 -0.43 -1.46
H -0.88 0.07 -2.49
H 1.19 -1.42 -2.82
C 1.09 0.41 -1.67
H 2.21 2.13 -2.26
H -0.81 -4.92 2.34
H -0.21 0.58 0.90
H 4.15 0.55 -2.77
H -2.14 -0.54 3.85
O -0.82 -3.34 1.07
H 0.61 -1.85 0.92
H 1.99 -0.03 -3.58
H 1.20 2.00 0.61
C -3.18 0.85 -0.81
C -0.22 0.91 -2.25
C 1.35 2.52 -0.34
C -1.97 -0.82 2.81
C 0.02 3.02 -0.90
H -1.72 -3.18 3.73
H 2.00 3.37 -0.14
C -0.67 -1.60 2.67
SMILES: C[C@H]([C@H]1CC[C@H]2CCOC[C@@H]2C1)[C@@H]1C[C@@H]2OCC[C@@H]2CN1

52
C18H31NO2
H 0.06 3.59 -0.53
H 1.00 -0.81 -1.85
C -2.25 0.61 0.53
H 3.73 -3.57 1.31
C -0.32 2.76 0.07
H 1.88 -4.55 -1.75
C 3.15 -2.87 -1.33
H -0.23 0.21 1.00
H 5.43 -3.12 1.09
H -2.70 -1.06 -1.57
C 1.86 -3.65 -1.13
H 0.33 2.68 0.95
C 3.12 -1.56 -0.50
H -0.83 1.58 -1.65
O 4.11 -1.69 0.52
C -1.74 3.06 0.54
H 3.41 -0.71 -1.12
H 5.27 -3.34 -1.31
C -0.82 0.29 0.08
N 0.71 -2.85 -1.54
H 0.78 1.26 -1.02
H -1.06 -1.82 0.11
O -3.74 3.42 2.58
C -0.26 1.46 -0.72
H -4.36 2.33 0.94
H -1.54 -2.12 -2.36
C 4.36 -3.61 -0.77
H 3.26 -2.65 -2.39
H -0.13 -3.32 -1.23
H 4.25 -4.69 -0.80
C -1.85 4.34 1.35
H -1.19 4.28 2.22
H 1.54 -1.97 0.91
C 1.74 -1.29 0.08
H -1.41 -0.38 -2.57
H -3.94 4.68 0.96
H -2.37 3.17 -0.36
C 0.70 -1.46 -1.02
H -2.90 0.73 -0.34
H -3.38 5.39 2.48
C 4.44 -3.06 0.65
C -3.28 4.53 1.83
H -1.67 1.77 2.24
H -2.65 -0.23 1.11
C -0.73 -1.08 -0.63
C -2.30 1.89 1.35
H -4.10 1.44 2.45
H 1.81 -3.99 -0.09
C -1.65 -1.16 -1.85
H -1.55 5.21 0.76
C -3.70 2.23 1.81
H 1.73 -0.28 0.49
SMILES: C[C@H]([C@H]1CC[C@@H]2CCOC[C@H]2C1)[C@H]1C[C@H]2OCC[C@H]2CN1

36
C13H18N4O
C -1.89 -0.55 -0.43
C 3.75 -3.01 0.24
H 1.57 1.74 0.66
N -4.30 0.50 -1.37
C 0.74 -1.02 0.92
C -2.89 0.06 -1.37
H -0.09 -1.72 0.88
H 2.70 0.57 -0.04
H -4.83 0.17 -0.57
H 0.74 -0.59 -1.15
H -0.98 1.06 0.72
H -2.54 0.06 -2.39
C 1.72 1.04 -0.17
H 1.76 1.62 -1.09
C 0.61 -0.00 -0.23
H -0.20 2.52 -1.04
H -1.44 -1.46 -0.84
N 2.49 -2.59 -0.03
H -0.58 1.35 -2.28
C -3.24 1.39 -0.86
C -0.91 1.75 -1.32
C -2.33 2.40 -1.50
C 0.83 -0.39 2.33
C -0.81 0.59 -0.26
H 4.18 -3.71 -0.45
H -2.55 2.54 -2.56
N 4.05 -1.78 2.17
C 2.83 -1.37 1.97
N 4.52 -2.65 1.25
H -2.32 -0.80 0.54
H -3.22 1.44 0.22
H 0.57 0.66 2.36
H -2.38 3.38 -1.01
O 2.21 -0.50 2.78
C 2.04 -1.75 0.87
H 0.21 -0.93 3.05
SMILES: C[C@H]([C@H]1CC[C@H]2N[C@@H]2C1)[C@@H]1COc2nncnc21